Reaction thermochemistry, calculated (gas phase, 298.15 K, ±0.6 kcal/mol)

reaction: type; heat of reaction (kcal/mol)
CC#CC=NC(C)=O + methane (C) → C#CC=NC(C)=O + ethane (CC): exchange of groups with methane; 8.6
CC#CC=NC(C)=O + chlorine (ClCl) → CC#CC=NC(=O)CCl + hydrogen chloride (Cl): chlorination of a saturated carbon; -24.1
CC#CC=NC(C)=O + hydrogen ([H][H]) → CC=CC=NC(C)=O: hydrogenation of the C#C bond to C=C; -44.4
CC#CC=NC(C)=O + methane (C) → propyne (C#CC) + CC=NC(C)=O: exchange of groups with methane; 3.4
CC#CC=NC(C)=O + hydrogen ([H][H]) → CC#CCNC(C)=O: hydrogenation of the C=N bond; -32.1
CC#CC=NC(C)=O + chlorine (ClCl) → CC(=O)N=CC#CCCl + hydrogen chloride (Cl): chlorination of a saturated carbon; -22.6